Reaction thermochemistry (computed, gas phase, 298.15 K, ±4 kJ/mol)

| reaction | type | ΔH (kJ/mol) |
| --- | --- | --- |
| CC(=O)Oc1cc([N+](=O)[O-])c(S)o1 + 3 [H][H] ⇌ CC(=O)Oc1cc(N)c(S)o1 + 2 O | reduction of the nitro group with hydrogen | -466.5 |
| CC(=O)Oc1cc([N+](=O)[O-])c(S)o1 + ClCl ⇌ CC(=O)Oc1oc(S)c([N+](=O)[O-])c1Cl + Cl | chlorination of the aromatic ring | -89.1 |
| CC(=O)Oc1cc([N+](=O)[O-])oc1CN + ClCl ⇌ CC(=O)Oc1cc([N+](=O)[O-])oc1C(N)Cl + Cl | chlorination of a saturated carbon | -127.9 |
| CC(=O)Oc1cc([N+](=O)[O-])oc1CN + ClCl ⇌ CC(=O)Oc1c(CN)oc([N+](=O)[O-])c1Cl + Cl | chlorination of the aromatic ring | -95.8 |
| CC(=O)Oc1coc(Cc2ccccc2)c1 + C ⇌ CC(=O)Oc1coc(C)c1 + Cc1ccccc1 | exchange of groups with methane | 9.8 |
| CC(=O)Oc1coc(Cc2ccccc2)c1 + O[N+](=O)[O-] ⇌ CC(=O)Oc1coc(Cc2ccc([N+](=O)[O-])cc2)c1 + O | nitration of the aromatic ring with nitric acid | -125.8 |
| CC(=O)Oc1oc(C(F)(F)F)cc1CN + C ⇌ CC(=O)Oc1oc(C)cc1CN + FC(F)F | exchange of groups with methane | 2.8 |
| CC(=O)Oc1oc(C(F)(F)F)cc1CN + O ⇌ CC(=O)O + NCc1cc(C(F)(F)F)oc1O | hydrolysis of the C(=O)-O bond | -28.8 |
| CC(=O)Oc1oc(CN)cc1C(C)C + O ⇌ CC(=O)O + CC(C)c1cc(CN)oc1O | hydrolysis of the C(=O)-O bond | -5.7 |
| CC(=O)Oc1oc(CN)cc1C(C)C + ClCl ⇌ CC(=O)Oc1oc(CN)c(Cl)c1C(C)C + Cl | chlorination of the aromatic ring | -113.2 |
| CC(=O)Oc1oc(S)cc1C(F)(F)F + ClCl ⇌ O=C(CCl)Oc1oc(S)cc1C(F)(F)F + Cl | chlorination of a saturated carbon | -90.6 |
| CC(=O)Oc1oc(S)cc1C(F)(F)F + O[N+](=O)[O-] ⇌ CC(=O)Oc1oc(S)c([N+](=O)[O-])c1C(F)(F)F + O | nitration of the aromatic ring with nitric acid | -97.3 |